## Computed conformers (isolated molecules, atoms numbered as in the SMILES, hydrogens last, ±0.4 kJ/mol)

### CC(C)[C@H]1C[C@H]1/C=C/C(F)F

| conformer | shape | energy above the lowest (kJ/mol) |
| --- | --- | --- |
| 1 | C1-C2-C4-C5 -150°; C5-C6-C7-C8 -148°; C7-C8-C9-F10 121° | 0.0 |
| 2 | C1-C2-C4-C5 -151°; C5-C6-C7-C8 -147°; C7-C8-C9-F10 -5° | 3.2 |
| 3 | C1-C2-C4-C5 -154°; C5-C6-C7-C8 -10°; C7-C8-C9-F10 -120° | 3.4 |
| 4 | C1-C2-C4-C5 83°; C5-C6-C7-C8 -13°; C7-C8-C9-F10 7° | 7.8 |
| 5 | C1-C2-C4-C5 -20°; C5-C6-C7-C8 -156°; C7-C8-C9-F10 -122° | 14.8 |

### CC(C)[C@H]1C[C@H]1/C=C\C(F)F

| conformer | shape | energy above the lowest (kJ/mol) |
| --- | --- | --- |
| 1 | C1-C2-C4-C5 -150°; C5-C6-C7-C8 -152°; C7-C8-C9-F10 123° | 0.0 |
| 2 | C1-C2-C4-C5 -151°; C5-C6-C7-C8 -156°; C7-C8-C9-F10 120° | 0.0 |
| 3 | C1-C2-C4-C5 -159°; C5-C6-C7-C8 -45°; C7-C8-C9-F10 -136° | 4.9 |

### CC(C)[C@H]1C[C@@H]1/C=C\C(F)F

| conformer | shape | energy above the lowest (kJ/mol) |
| --- | --- | --- |
| 1 | C1-C2-C4-C5 -151°; C5-C6-C7-C8 149°; C7-C8-C9-F10 117° | 0.0 |
| 2 | C1-C2-C4-C5 -153°; C5-C6-C7-C8 144°; C7-C8-C9-F10 -124° | 0.0 |
| 3 | C1-C2-C4-C5 83°; C5-C6-C7-C8 -113°; C7-C8-C9-F10 108° | 6.5 |
| 4 | C1-C2-C4-C5 -154°; C5-C6-C7-C8 45°; C7-C8-C9-F10 -109° | 7.5 |
| 5 | C1-C2-C4-C5 80°; C5-C6-C7-C8 -118°; C7-C8-C9-F10 -134° | 12.8 |

### CC(C)[C@H]1C[C@H]1/C=C\C1CC1

| conformer | shape | energy above the lowest (kJ/mol) |
| --- | --- | --- |
| 1 | C1-C2-C4-C5 -158°; C5-C6-C7-C8 -51°; C7-C8-C9-C10 140° | 0.0 |
| 2 | C1-C2-C4-C5 79°; C5-C6-C7-C8 -47°; C7-C8-C9-C10 -153° | 0.1 |
| 3 | C1-C2-C4-C5 85°; C5-C6-C7-C8 -159°; C7-C8-C9-C10 -48° | 0.2 |
| 4 | C1-C2-C4-C5 -152°; C5-C6-C7-C8 -147°; C7-C8-C9-C10 57° | 1.8 |

### CC(C)[C@H]1C[C@@H]1/C=C\C1CC1

| conformer | shape | energy above the lowest (kJ/mol) |
| --- | --- | --- |
| 1 | C1-C2-C4-C5 -153°; C5-C6-C7-C8 146°; C7-C8-C9-C10 -145° | 0.0 |
| 2 | C1-C2-C4-C5 -152°; C5-C6-C7-C8 149°; C7-C8-C9-C10 70° | 5.5 |
| 3 | C1-C2-C4-C5 -153°; C5-C6-C7-C8 142°; C7-C8-C9-C10 -53° | 5.5 |
| 4 | C1-C2-C4-C5 -24°; C5-C6-C7-C8 151°; C7-C8-C9-C10 -149° | 6.3 |

### CC(C)[C@H]1C[C@H]1/C=C\Cl

| conformer | shape | energy above the lowest (kJ/mol) |
| --- | --- | --- |
| 1 | C1-C2-C4-C5 86°; C5-C6-C7-C8 -152° | 0.0 |
| 2 | C1-C2-C4-C5 -157°; C5-C6-C7-C8 -73° | 8.7 |
| 3 | C1-C2-C4-C5 -21°; C5-C6-C7-C8 -174° | 13.7 |
| 4 | C1-C2-C4-C5 114°; C5-C6-C7-C8 165° | 15.5 |
| 5 | C1-C2-C4-C5 -9°; C5-C6-C7-C8 -75° | 20.2 |